Computed binding of pairs of molecules (isolated molecules, best geometry found, against the relaxed molecules far apart, machine-learned potential, ±0.4 kJ/mol)

{"pair": "methylammonium, C[NH3+] with ethane, CC", "binding_energy_kj_per_mol": 25, "closest_contact": "H···H 2.04 Å"}
{"pair": "acetonitrile, CC#N with fluoroform, FC(F)F", "binding_energy_kj_per_mol": 17, "closest_contact": "N···H 2.53 Å"}